**Bonds broken and formed, computed (gas phase, 298.15 K, bond dissociation enthalpies in kJ/mol, machine-learned potential, ±2 kJ/mol)**

CSCC=NCC(N)=O + water (O) → CSCC=NCC(=O)O + ammonia (N); broken C-N in CSCC=NCC(N)=O 424, O-H in water (O) 496; formed C-O in CSCC=NCC(=O)O 456, N-H in ammonia (N) 449; ΔH 920 - 905 = 15 kJ/mol

CSCC=NCF + chlorine (ClCl) → FCN=CCSCCl + hydrogen chloride (Cl); broken C-H in CSCC=NCF 394, Cl-Cl in chlorine (ClCl) 242; formed C-Cl in FCN=CCSCCl 319, H-Cl in hydrogen chloride (Cl) 431; ΔH 636 - 750 = -114 kJ/mol

CSCC=NCOC(C)=O + methane (C) → ethane (CC) + CSCC=NCOC=O; broken C-C in CSCC=NCOC(C)=O 396, C-H in methane (C) 438; formed C-C in ethane (CC) 377, C-H in CSCC=NCOC=O 415; ΔH 834 - 792 = 42 kJ/mol